Conformers, calculated (isolated molecules, atoms numbered as in the SMILES, hydrogens last, ±0.1 kcal/mol)

C[P@](C/C=N/O)Cc1ncc(Cl)nn1

{"conformer": "1", "shape": "C1-P2-C3-C4 -30°; P2-C3-C4-N5 -123°; C4-N5-O6-H21 177°; C1-P2-C7-C8 71°; P2-C7-C8-N9 -75°", "relative_energy_kcal_per_mol": 0.00}
{"conformer": "2", "shape": "C1-P2-C3-C4 77°; P2-C3-C4-N5 -109°; C4-N5-O6-H21 178°; C1-P2-C7-C8 52°; P2-C7-C8-N9 -87°", "relative_energy_kcal_per_mol": 0.20}
{"conformer": "3", "shape": "C1-P2-C3-C4 -169°; P2-C3-C4-N5 -103°; C4-N5-O6-H21 180°; C1-P2-C7-C8 50°; P2-C7-C8-N9 -90°", "relative_energy_kcal_per_mol": 0.44}
{"conformer": "4", "shape": "C1-P2-C3-C4 -177°; P2-C3-C4-N5 107°; C4-N5-O6-H21 -179°; C1-P2-C7-C8 -80°; P2-C7-C8-N9 -85°", "relative_energy_kcal_per_mol": 0.63}
{"conformer": "5", "shape": "C1-P2-C3-C4 80°; P2-C3-C4-N5 -107°; C4-N5-O6-H21 178°; C1-P2-C7-C8 -179°; P2-C7-C8-N9 88°", "relative_energy_kcal_per_mol": 0.65}

C[P@](C/C=N/O)Nc1ncc([P@@](C)[C@H](O)F)nn1

{"conformer": "1", "shape": "C1-P2-C3-C4 -164°; P2-C3-C4-N5 105°; C4-N5-O6-H25 -178°; C1-P2-N7-C8 -176°; P2-N7-C8-N9 8°; hydrogen bond O15-H···N17 1.93 Å", "relative_energy_kcal_per_mol": 0.00}
{"conformer": "2", "shape": "C1-P2-C3-C4 -56°; P2-C3-C4-N5 103°; C4-N5-O6-H25 -178°; C1-P2-N7-C8 -171°; P2-N7-C8-N9 -12°; hydrogen bond O15-H···N17 1.94 Å", "relative_energy_kcal_per_mol": 0.54}
{"conformer": "3", "shape": "C1-P2-C3-C4 74°; P2-C3-C4-N5 -110°; C4-N5-O6-H25 179°; C1-P2-N7-C8 -94°; P2-N7-C8-N9 8°; hydrogen bond O15-H···N17 1.94 Å", "relative_energy_kcal_per_mol": 1.68}
{"conformer": "4", "shape": "C1-P2-C3-C4 -48°; P2-C3-C4-N5 -89°; C4-N5-O6-H25 178°; C1-P2-N7-C8 -87°; P2-N7-C8-N9 7°; hydrogen bond N7-H···N5 2.24 Å", "relative_energy_kcal_per_mol": 1.74}
{"conformer": "5", "shape": "C1-P2-C3-C4 -172°; P2-C3-C4-N5 -112°; C4-N5-O6-H25 -179°; C1-P2-N7-C8 -164°; P2-N7-C8-N9 169°; hydrogen bond O15-H···N17 1.95 Å", "relative_energy_kcal_per_mol": 2.34}

C[P@](C/C=N\O)Nc1ncc([P@@](C)[C@H](O)F)nn1

{"conformer": "1", "shape": "C1-P2-C3-C4 -6°; P2-C3-C4-N5 82°; C4-N5-O6-H25 177°; C1-P2-N7-C8 55°; P2-N7-C8-N9 -178°; hydrogen bond O15-H···N17 1.94 Å", "relative_energy_kcal_per_mol": 0.00}
{"conformer": "2", "shape": "C1-P2-C3-C4 -45°; P2-C3-C4-N5 -92°; C4-N5-O6-H25 -179°; C1-P2-N7-C8 -86°; P2-N7-C8-N9 13°; hydrogen bond N7-H···O6 2.01 Å", "relative_energy_kcal_per_mol": 1.02}
{"conformer": "3", "shape": "C1-P2-C3-C4 -162°; P2-C3-C4-N5 -89°; C4-N5-O6-H25 -180°; C1-P2-N7-C8 51°; P2-N7-C8-N9 -176°", "relative_energy_kcal_per_mol": 1.71}
{"conformer": "4", "shape": "C1-P2-C3-C4 -165°; P2-C3-C4-N5 -87°; C4-N5-O6-H25 -180°; C1-P2-N7-C8 51°; P2-N7-C8-N9 2°", "relative_energy_kcal_per_mol": 2.23}
{"conformer": "5", "shape": "C1-P2-C3-C4 -47°; P2-C3-C4-N5 -93°; C4-N5-O6-H25 -176°; C1-P2-N7-C8 179°; P2-N7-C8-N9 -177°; hydrogen bond O15-H···N17 1.90 Å", "relative_energy_kcal_per_mol": 2.29}

C[P@](C/C=N\O)Nc1ncc([P@@](C)[C@@H](O)F)nn1

{"conformer": "1", "shape": "C1-P2-C3-C4 -41°; P2-C3-C4-N5 -102°; C4-N5-O6-H25 -179°; C1-P2-N7-C8 58°; P2-N7-C8-N9 151°; hydrogen bond O6-H···O15 1.95 Å", "relative_energy_kcal_per_mol": 0.00}
{"conformer": "2", "shape": "C1-P2-C3-C4 -45°; P2-C3-C4-N5 -93°; C4-N5-O6-H25 -178°; C1-P2-N7-C8 -81°; P2-N7-C8-N9 -171°; hydrogen bond N7-H···O6 2.02 Å", "relative_energy_kcal_per_mol": 1.30}
{"conformer": "3", "shape": "C1-P2-C3-C4 -51°; P2-C3-C4-N5 97°; C4-N5-O6-H25 177°; C1-P2-N7-C8 -176°; P2-N7-C8-N9 172°", "relative_energy_kcal_per_mol": 2.13}
{"conformer": "4", "shape": "C1-P2-C3-C4 -177°; P2-C3-C4-N5 -86°; C4-N5-O6-H25 180°; C1-P2-N7-C8 -96°; P2-N7-C8-N9 8°; hydrogen bond O15-H···N17 1.92 Å", "relative_energy_kcal_per_mol": 2.53}
{"conformer": "5", "shape": "C1-P2-C3-C4 81°; P2-C3-C4-N5 -101°; C4-N5-O6-H25 -177°; C1-P2-N7-C8 53°; P2-N7-C8-N9 179°", "relative_energy_kcal_per_mol": 2.53}

C[P@@](C/C=N/O)Nc1ncc([P@@](C)[C@H](O)F)nn1

{"conformer": "1", "shape": "C1-P2-C3-C4 167°; P2-C3-C4-N5 -100°; C4-N5-O6-H25 -176°; C1-P2-N7-C8 -178°; P2-N7-C8-N9 -18°; hydrogen bond O15-H···N17 1.90 Å", "relative_energy_kcal_per_mol": 0.00}
{"conformer": "2", "shape": "C1-P2-C3-C4 170°; P2-C3-C4-N5 -96°; C4-N5-O6-H25 180°; C1-P2-N7-C8 88°; P2-N7-C8-N9 -18°; hydrogen bond O15-H···N17 1.93 Å", "relative_energy_kcal_per_mol": 3.03}
{"conformer": "3", "shape": "C1-P2-C3-C4 61°; P2-C3-C4-N5 -100°; C4-N5-O6-H25 177°; C1-P2-N7-C8 179°; P2-N7-C8-N9 -170°; hydrogen bond O15-H···N17 1.93 Å", "relative_energy_kcal_per_mol": 3.09}
{"conformer": "4", "shape": "C1-P2-C3-C4 7°; P2-C3-C4-N5 -103°; C4-N5-O6-H25 178°; C1-P2-N7-C8 -54°; P2-N7-C8-N9 177°; hydrogen bond O15-H···N17 1.95 Å", "relative_energy_kcal_per_mol": 3.65}
{"conformer": "5", "shape": "C1-P2-C3-C4 170°; P2-C3-C4-N5 -104°; C4-N5-O6-H25 180°; C1-P2-N7-C8 -61°; P2-N7-C8-N9 17°", "relative_energy_kcal_per_mol": 4.13}

C[P@](C/C=N/O)c1cnoc1

{"conformer": "1", "shape": "C1-P2-C3-C4 -62°; P2-C3-C4-N5 97°; C4-N5-O6-H18 -177°; C1-P2-C7-C8 36°", "relative_energy_kcal_per_mol": 0.00}
{"conformer": "2", "shape": "C1-P2-C3-C4 -169°; P2-C3-C4-N5 -108°; C4-N5-O6-H18 -180°; C1-P2-C7-C8 45°", "relative_energy_kcal_per_mol": 1.32}
{"conformer": "3", "shape": "C1-P2-C3-C4 75°; P2-C3-C4-N5 -109°; C4-N5-O6-H18 178°; C1-P2-C7-C8 -172°", "relative_energy_kcal_per_mol": 1.35}
{"conformer": "4", "shape": "C1-P2-C3-C4 -48°; P2-C3-C4-N5 -105°; C4-N5-O6-H18 177°; C1-P2-C7-C8 -137°", "relative_energy_kcal_per_mol": 1.40}
{"conformer": "5", "shape": "C1-P2-C3-C4 75°; P2-C3-C4-N5 -112°; C4-N5-O6-H18 178°; C1-P2-C7-C8 -99°", "relative_energy_kcal_per_mol": 1.73}